Geometry, computed (isolated molecules, Å, at the energy minimum)

O=C(O[C@@H]1CCC[C@@H]2CCCC[C@H]2S1)[C@@H]1C[C@@H]2CCCC[C@H]21, C19H30O2S

Rotational constants (GHz): 0.404, 0.161, 0.126

52
O=C(O[C@@H]1CCC[C@@H]2CCCC[C@H]2S1)[C@@H]1C[C@@H]2CCCC[C@H]21 C19H30O2S
C -1.378 3.307 3.670
C 2.570 -1.145 -3.219
H 2.947 -0.999 -4.232
H -0.121 -1.087 -1.321
C 1.493 -2.226 -3.289
C -0.145 -2.536 0.273
H -1.751 -3.896 0.715
H -2.409 2.243 0.513
C 2.044 0.195 -2.704
H 1.757 -3.466 -1.553
H -1.673 0.641 0.626
H 0.134 -4.491 -3.101
H -0.104 -5.114 -0.697
S 1.979 -1.002 -0.156
O 1.360 1.501 -0.866
H -1.671 -5.082 -1.492
C 0.522 3.014 0.707
H 1.863 -3.049 -3.905
C -0.210 -3.760 -2.365
H 3.416 -1.479 -2.616
H -3.557 0.924 2.292
H 0.640 -1.806 -3.833
H 0.593 -3.154 0.796
H -0.974 -3.153 -2.863
H -1.427 4.173 1.726
C 2.246 0.426 -1.219
C 0.550 -1.846 -0.906
H -0.473 -1.774 0.982
H 3.268 0.729 -0.995
O 2.717 2.040 0.855
C -2.705 2.581 3.377
C -0.533 2.252 1.554
H 0.911 4.998 1.743
C -1.308 -3.418 -0.160
C -0.747 3.552 2.321
H -1.569 4.223 4.230
H 0.058 3.514 -0.143
H 0.033 1.574 2.205
C 1.675 2.175 0.266
H -2.014 0.566 3.041
C -1.823 1.582 1.159
H 0.977 0.278 -2.917
C 0.694 3.949 1.931
H -3.376 3.289 2.882
H -3.190 2.293 4.311
H -0.725 2.675 4.279
H -2.088 -2.798 -0.614
C -2.564 1.332 2.486
H 1.438 3.530 2.607
H 2.525 1.026 -3.222
C 0.966 -2.847 -1.992
C -0.839 -4.454 -1.169

O=C(O[C@@H]1CCC[C@@H]2CCCN[C@@H]21)C1CCCC1, C15H25NO2

Rotational constants (GHz): 0.898, 0.210, 0.182

43
O=C(O[C@@H]1CCC[C@@H]2CCCN[C@@H]21)C1CCCC1 C15H25NO2
O -0.198 0.710 0.367
H -2.176 1.194 -1.390
H -3.173 -0.566 -2.869
H -1.801 -2.588 -3.409
C -0.027 -3.348 0.594
H 1.803 5.387 2.784
C -2.120 -0.611 -2.592
N -0.594 -2.026 0.356
C 1.744 4.455 2.225
H 1.747 3.238 4.006
H -0.488 -1.450 1.182
H 2.359 4.563 1.330
H 0.174 0.577 -1.657
H 0.161 -5.215 -0.458
C -0.005 2.042 0.342
C 0.307 4.091 1.832
H 2.326 1.932 1.317
H 3.295 3.202 3.160
C -0.289 -4.233 -0.614
C 1.684 2.075 2.190
H -2.284 -2.561 -1.717
H 1.377 -3.587 -1.798
H -1.365 -4.379 -0.717
C 0.286 -3.589 -1.873
C 0.282 2.552 1.730
C -0.428 0.065 -0.905
H 0.029 -4.176 -2.757
H 0.401 -1.680 -2.842
H -0.384 4.415 2.610
C 2.216 3.240 3.019
H -0.001 4.549 0.896
H 1.641 1.130 2.726
H -0.490 -3.769 1.486
O -0.021 2.701 -0.667
C -1.665 -2.061 -2.462
H 1.159 -1.324 -0.602
H 1.060 -3.300 0.771
C 0.068 -1.363 -0.760
C -1.893 0.146 -1.287
H -2.489 -0.298 -0.489
C -0.195 -2.147 -2.051
H -1.560 -0.123 -3.396
H -0.474 2.127 2.390

O=C(O[C@@H]1CCC[C@@H]2CCS[C@@H]21)c1ccc2cncnc2c1, C17H18N2O2S

Rotational constants (GHz): 0.641, 0.118, 0.115

40
O=C(O[C@@H]1CCC[C@@H]2CCS[C@@H]21)c1ccc2cncnc2c1 C17H18N2O2S
H -1.739 -2.573 0.592
H -0.669 5.973 3.716
C -0.082 2.701 3.048
C -0.846 -1.247 -0.817
H 3.614 -1.430 -2.721
C -0.554 4.007 2.807
H 0.129 -0.236 -2.417
H 1.695 -1.342 -4.122
C 1.713 -2.208 -3.460
H 3.105 -2.931 -1.945
C 0.357 -2.348 -2.775
H 0.162 -4.484 -2.767
N 0.548 2.382 4.215
C -0.884 -2.569 -0.085
H -1.787 -1.084 -1.346
O -1.617 1.275 -1.253
C -1.374 3.338 0.646
H 0.022 -2.673 0.515
H 0.102 0.706 2.256
C -0.332 4.949 3.838
C -1.122 1.013 -0.184
N 0.275 4.645 4.960
O -0.714 -0.209 0.179
C -1.204 4.314 1.589
C 2.754 -1.989 -2.361
H 1.129 -3.856 -1.443
H -1.861 3.538 -0.297
H 1.957 -3.086 -4.060
H 1.184 3.112 6.012
H -1.558 5.322 1.415
H -0.452 -2.269 -3.507
C 0.686 3.352 5.083
S 1.929 -1.030 -1.043
C -0.976 -3.703 -1.099
H -1.898 -3.603 -1.680
C -0.266 1.703 2.065
C -0.903 2.023 0.891
H -1.031 -4.661 -0.581
C 0.281 -1.143 -1.832
C 0.227 -3.679 -2.033

O=C(O[C@@H]1CCC[C@H]2CCS[C@@H]21)c1ccc2cncnc2c1, C17H18N2O2S

Rotational constants (GHz): 0.476, 0.145, 0.138

40
O=C(O[C@@H]1CCC[C@H]2CCS[C@@H]21)c1ccc2cncnc2c1 C17H18N2O2S
O 1.968 -1.191 1.851
H -3.952 -1.533 -0.615
C 1.063 1.815 0.073
C -0.169 -2.109 -2.612
C -1.804 -1.885 -0.752
C 1.502 -0.468 1.007
H -1.575 -0.814 -0.724
H 1.310 -2.821 0.466
C -3.014 -1.635 1.342
C 1.572 1.020 1.072
C -1.608 -2.384 -2.174
H 0.595 1.393 -0.803
H -0.012 -1.029 -2.659
H 2.256 5.694 2.227
H -0.964 -3.665 0.098
H 0.006 -2.500 -3.614
C 2.183 1.587 2.218
C 1.758 3.783 1.331
C 1.152 3.220 0.190
H 0.770 -3.813 -1.684
C 0.759 5.299 -0.632
H -3.135 -0.557 1.424
N 0.648 4.006 -0.804
H -3.722 -2.119 2.009
C -3.164 -2.093 -0.109
H 2.564 0.918 2.975
N 1.319 5.955 0.423
H -2.310 -1.895 -2.851
C 0.844 -2.723 -1.646
C 1.804 5.196 1.376
H -1.814 -3.459 -2.216
O 0.877 -0.892 -0.104
C 2.274 2.946 2.348
C -0.824 -2.583 0.184
H -3.426 -3.153 -0.144
H 0.363 5.934 -1.413
S -1.310 -2.070 1.861
H 2.735 3.391 3.220
H 1.862 -2.460 -1.936
C 0.621 -2.305 -0.198

O=C(OC1CCCCC1)[C@@H]1CCSC1, C11H18O2S

Rotational constants (GHz): 1.938, 0.232, 0.230

32
O=C(OC1CCCCC1)[C@@H]1CCSC1 C11H18O2S
C 2.399 0.383 -0.843
C -3.655 0.393 -0.297
C -1.185 0.437 0.059
C -2.288 0.248 -0.961
H 3.186 -0.700 0.835
H -2.167 0.970 -1.769
C -3.805 -0.577 0.871
C 3.022 -0.875 -0.230
H 3.315 2.252 -1.492
H -3.773 1.417 0.069
H 3.536 1.867 0.224
H -4.772 -0.438 1.355
C -2.677 -0.393 1.881
H 2.128 0.176 -1.878
H 5.052 -1.657 -0.347
H -2.191 -0.750 -1.396
H -3.783 -1.603 0.491
H 4.218 -1.554 -1.904
H -1.200 -1.553 0.817
C 4.354 -1.071 -0.939
O 1.143 1.450 0.917
S 5.041 0.600 -1.194
H 2.374 -1.744 -0.344
H -4.442 0.228 -1.034
H -1.188 1.460 0.441
C 1.156 0.774 -0.082
C 3.483 1.449 -0.778
H -2.752 0.602 2.329
H -0.509 -0.366 1.929
H -2.770 -1.112 2.694
O 0.064 0.227 -0.638
C -1.312 -0.540 1.213